Calculated proton affinities (isolated molecules, 298.15 K, ±1.8 kJ/mol):

OC1CSC1Cl:

{"ion_formed": "OC1C[SH+]C1Cl", "atom": "S", "proton_affinity_kj_per_mol": 792}
{"ion_formed": "[OH2+]C1CSC1Cl", "atom": "O", "proton_affinity_kj_per_mol": 757}

OC1CSCC2NC12Cl:

{"ion_formed": "OC1CSCC2[NH2+]C12Cl", "atom": "N", "proton_affinity_kj_per_mol": 907}
{"ion_formed": "OC1C[SH+]CC2NC12Cl", "atom": "S", "proton_affinity_kj_per_mol": 844}
{"ion_formed": "[OH2+]C1CSCC2NC12Cl", "atom": "O", "proton_affinity_kj_per_mol": 818}

OC1NCCCS1:

{"ion_formed": "OC1[NH2+]CCCS1", "atom": "N", "proton_affinity_kj_per_mol": 921}

OC1NCCO1:

{"ion_formed": "OC1[NH2+]CCO1", "atom": "N", "proton_affinity_kj_per_mol": 907}

OC=CC(CCn1cc(C(F)(F)F)nn1)Nc1ccon1:

{"ion_formed": "OC=CC(CCn1cc(C(F)(F)F)nn1)Nc1cco[nH+]1", "atom": "N", "proton_affinity_kj_per_mol": 932}
{"ion_formed": "OC=CC(CCn1cc(C(F)(F)F)[nH+]n1)Nc1ccon1", "atom": "N", "proton_affinity_kj_per_mol": 913}
{"ion_formed": "OC=CC(CCn1cc(C(F)(F)F)nn1)[NH2+]c1ccon1", "atom": "N", "proton_affinity_kj_per_mol": 909}
{"ion_formed": "OC=CC(CCn1cc(C(F)(F)F)n[nH+]1)Nc1ccon1", "atom": "N", "proton_affinity_kj_per_mol": 901}